Bond dissociation enthalpy by substituent, calculated (gas phase, 298.15 K, from a machine-learned potential, ±0.5 kcal/mol):

| substituent | molecule | product | bond dissociation enthalpy (kcal/mol) |
| --- | --- | --- | --- |
| 2-thienyl | O=C(O)CC(=O)Oc1cccs1 | O=C(O)[CH]C(=O)Oc1cccs1 + [H] | 92.8 |
| cyclobutyl | O=C(O)CC(=O)OC1CCC1 | O=C(O)[CH]C(=O)OC1CCC1 + [H] | 93.0 |
| acetoxy | CC(=O)OOC(=O)CC(=O)O | CC(=O)OOC(=O)[CH]C(=O)O + [H] | 94.0 |
| acetyl | CC(=O)OC(=O)CC(=O)O | CC(=O)OC(=O)[CH]C(=O)O + [H] | 94.5 |
| carboxy | O=C(O)CC(=O)OC(=O)O | O=C(O)[CH]C(=O)OC(=O)O + [H] | 96.8 |